# Geometry (computed, gas phase, Å, at the energy minimum)

## CP(C)/C=[O+]\[O-], C3H7O2P

13
CP(C)/C=[O+]\[O-]
C -0.5680 -0.6977 -1.5008
P -0.7125 0.3888 -0.0223
C -0.2633 -0.7888 1.3107
C 0.7780 1.3428 -0.2864
O 1.2083 2.1131 0.6326
O 0.5301 2.0059 1.8111
H 0.3322 -1.3107 -1.4924
H -0.5842 -0.0907 -2.4054
H -1.4366 -1.3535 -1.5311
H -1.0112 -1.5813 1.2933
H 0.7210 -1.2263 1.1555
H -0.2901 -0.2757 2.2658
H 1.2962 1.4741 -1.2305

Rotational constants (GHz): 5.047, 2.146, 1.697

## Cc1ccc(/C=[O+]/[O-])cc1, C8H8O2

18
Cc1ccc(/C=[O+]/[O-])cc1
C 1.3089 0.2236 2.7000
C 0.6273 0.1288 1.3665
C -0.1770 1.1675 0.8992
C -0.7812 1.0938 -0.3468
C -0.5928 -0.0308 -1.1566
C -1.2389 -0.0630 -2.4410
O -1.0951 -1.0744 -3.1983
O -1.7281 -1.0436 -4.4011
C 0.2107 -1.0824 -0.6931
C 0.8068 -0.9946 0.5515
H 1.4546 -0.7621 3.1373
H 0.7297 0.8278 3.3952
H 2.2905 0.6875 2.5950
H -0.3331 2.0409 1.5179
H -1.4037 1.9064 -0.6978
H -1.8587 0.7412 -2.8207
H 0.3578 -1.9556 -1.3121
H 1.4224 -1.8109 0.9050

Rotational constants (GHz): 4.940, 0.638, 0.567

## N#C/C=[O+]\[O-], C2HNO2

6
N#C/C=[O+]\[O-]
N 0.7715 1.9817 0.4216
C 0.4671 0.9233 0.0575
C 0.1602 -0.3547 -0.4589
O -0.7084 -1.1152 0.1160
O -1.3047 -0.6642 1.2053
H 0.6143 -0.7709 -1.3414

Rotational constants (GHz): 15.010, 3.923, 3.110

## N#Cc1ccc(/C=[O+]/[O-])cc1, C8H5NO2

16
N#Cc1ccc(/C=[O+]/[O-])cc1
N 0.7699 4.0869 -1.6217
C 0.5869 3.0244 -1.1984
C 0.3603 1.7083 -0.6773
C -0.9452 1.2866 -0.3975
C -1.1687 0.0181 0.1009
C -0.0858 -0.8454 0.3281
C -0.2644 -2.1758 0.8455
O -1.4422 -2.5862 1.1195
O -1.5663 -3.8390 1.5976
C 1.2165 -0.4163 0.0464
C 1.4417 0.8548 -0.4544
H -1.7710 1.9592 -0.5756
H -2.1736 -0.3134 0.3164
H 0.5478 -2.8701 1.0224
H 2.0500 -1.0822 0.2223
H 2.4442 1.1900 -0.6741

Rotational constants (GHz): 4.931, 0.487, 0.443